Molecules relaxed and distorted: calculated positions (bohr); atoms in the order of the SMILES, hydrogens last

FC(F)(F)O/C=C/Cc1ccccc1:

0.0236 hartree higher:
atom x y z
F1 -3.566 4.089 -7.639
C2 -3.083 3.123 -5.394
F3 -3.356 4.939 -3.662
F4 -4.821 1.364 -4.883
O5 -0.731 2.174 -5.435
C6 0.089 1.065 -3.197
C7 2.532 0.100 -3.303
C8 3.495 -1.164 -0.803
C9 1.755 -1.218 1.441
C10 0.081 -3.222 1.792
C11 -1.576 -3.247 3.833
C12 -1.578 -1.259 5.550
C13 0.083 0.750 5.217
C14 1.735 0.766 3.174
H15 -1.243 1.075 -1.651
H16 3.558 0.189 -4.781
H17 5.243 -0.188 -0.300
H18 4.039 -3.092 -1.303
H19 0.075 -4.770 0.457
H20 -2.857 -4.817 4.083
H21 -2.860 -1.276 7.142
H22 0.097 2.299 6.548
H23 3.024 2.334 2.916

Relaxed:
atom x y z
F1 -3.566 4.089 -7.639
C2 -3.083 3.123 -5.394
F3 -3.356 4.939 -3.662
F4 -4.821 1.364 -4.883
O5 -0.731 2.174 -5.435
C6 0.089 1.065 -3.197
C7 2.392 0.087 -3.103
C8 3.495 -1.164 -0.803
C9 1.755 -1.218 1.441
C10 0.081 -3.222 1.792
C11 -1.576 -3.247 3.833
C12 -1.578 -1.259 5.550
C13 0.083 0.750 5.217
C14 1.735 0.766 3.174
H15 -1.243 1.075 -1.651
H16 3.558 0.189 -4.781
H17 5.243 -0.188 -0.300
H18 4.039 -3.092 -1.303
H19 0.075 -4.770 0.457
H20 -2.857 -4.817 4.083
H21 -2.860 -1.276 7.142
H22 0.097 2.299 6.548
H23 3.024 2.334 2.916

CCc1ccc([SiH3])s1:

0.1315 hartree higher:
atom x y z
C1 -4.858 3.122 -0.708
C2 -4.229 0.608 0.194
C3 -1.793 -0.174 0.219
C4 -0.157 -0.643 2.575
C5 2.693 -1.055 2.079
C6 3.096 -1.151 -0.518
Si7 6.039 -1.762 -1.633
S8 0.364 -0.683 -2.167
H9 -3.969 3.343 -2.609
H10 -6.724 3.204 -0.954
H11 -3.866 4.493 0.552
H12 -5.323 0.323 2.289
H13 -5.205 -0.727 -0.564
H14 -1.094 -0.431 4.524
H15 3.588 -1.642 3.781
H16 7.995 -2.286 0.257
H17 6.156 -4.415 -3.166
H18 6.826 0.010 -3.599

Relaxed:
atom x y z
C1 -4.716 3.109 -0.716
C2 -4.294 0.434 0.282
C3 -1.555 -0.246 0.481
C4 -0.137 -0.559 2.621
C5 2.433 -1.139 2.106
C6 2.982 -1.271 -0.430
Si7 6.088 -1.986 -1.866
S8 0.293 -0.669 -2.161
H9 -3.936 3.319 -2.609
H10 -6.724 3.546 -0.797
H11 -3.797 4.488 0.502
H12 -5.121 0.246 2.159
H13 -5.262 -0.920 -0.935
H14 -0.917 -0.378 4.499
H15 3.838 -1.444 3.554
H16 7.942 -2.115 0.210
H17 6.047 -4.419 -3.226
H18 6.829 0.004 -3.673

NCCSSCc1cccs1:

0.1912 hartree higher:
atom x y z
N1 1.646 -2.718 5.271
C2 -0.811 -1.244 4.601
C3 0.201 0.970 2.956
S4 -2.652 2.990 2.296
S5 -5.046 0.672 0.441
C6 -3.845 0.947 -2.949
C7 -1.337 0.270 -3.468
C8 0.805 2.242 -3.791
C9 2.941 0.677 -3.757
C10 2.855 -1.807 -3.662
S11 -0.307 -2.470 -3.310
H12 2.393 -3.533 3.448
H13 3.193 -1.946 5.853
H14 -1.177 -0.295 6.513
H15 -1.828 -2.339 3.691
H16 0.848 0.526 1.213
H17 1.517 2.347 4.190
H18 -5.473 -0.133 -3.980
H19 -4.260 3.112 -3.397
H20 0.460 3.861 -3.837
H21 4.997 1.737 -3.977
H22 4.291 -3.115 -3.759

Relaxed:
atom x y z
N1 1.643 -2.860 5.167
C2 -0.495 -1.188 4.699
C3 0.105 1.022 2.956
S4 -2.620 2.989 2.238
S5 -4.952 0.635 0.307
C6 -3.919 1.045 -2.972
C7 -1.228 0.371 -3.396
C8 0.753 2.000 -3.714
C9 3.125 0.746 -3.884
C10 2.894 -1.817 -3.685
S11 -0.193 -2.712 -3.296
H12 2.267 -3.604 3.519
H13 3.107 -1.889 5.923
H14 -1.188 -0.476 6.503
H15 -2.012 -2.304 3.866
H16 0.950 0.370 1.197
H17 1.430 2.327 3.858
H18 -5.206 -0.155 -4.046
H19 -4.241 3.002 -3.515
H20 0.510 4.025 -3.789
H21 4.909 1.696 -4.149
H22 4.362 -3.222 -3.781

CC(=O)Oc1ccc(OC(C)=O)s1:

0.1714 hartree higher:
atom x y z
C1 1.400 0.958 -8.788
C2 -0.649 0.932 -6.728
O3 -2.705 2.067 -6.471
O4 0.880 -0.112 -4.385
C5 -0.206 0.036 -2.149
C6 -2.625 0.135 -1.419
C7 -3.124 -0.192 1.290
C8 -0.514 -0.334 2.543
O9 -0.378 -0.416 4.906
C10 1.569 -1.105 6.221
C11 1.046 -1.163 8.929
O12 3.516 -0.885 4.850
S13 1.557 -0.370 0.378
H14 1.997 -1.168 -9.235
H15 0.633 1.329 -10.395
H16 3.139 1.713 -8.282
H17 -4.279 0.553 -2.718
H18 -4.748 0.186 2.298
H19 3.001 -0.944 9.863
H20 0.103 -3.034 9.360
H21 0.515 0.619 9.487

Relaxed:
atom x y z
C1 1.316 0.788 -8.768
C2 -0.376 1.010 -6.511
O3 -2.417 1.983 -6.454
O4 0.766 -0.085 -4.475
C5 -0.364 -0.027 -2.136
C6 -2.811 0.259 -1.405
C7 -3.036 0.108 1.279
C8 -0.778 -0.266 2.438
O9 -0.602 -0.500 5.018
C10 1.679 -0.786 6.146
C11 1.366 -1.009 8.946
O12 3.637 -0.857 5.002
S13 1.728 -0.455 0.340
H14 1.834 -1.179 -9.064
H15 0.343 1.528 -10.413
H16 3.046 1.849 -8.432
H17 -4.361 0.577 -2.676
H18 -4.790 0.270 2.300
H19 3.213 -1.138 9.820
H20 0.260 -2.688 9.379
H21 0.342 0.620 9.666

O=C(CBr)Cc1ccc([N+](=O)[O-])cc1:

0.3909 hartree higher:
atom x y z
O1 -2.265 -6.383 1.266
C2 -2.525 -4.101 0.420
C3 -3.183 -4.469 -1.728
Br4 -6.404 -2.292 -2.798
C5 -2.604 -1.987 2.146
C6 -0.732 0.067 1.459
C7 1.642 -0.718 1.815
C8 3.735 0.988 0.878
C9 3.455 3.192 -0.232
N10 5.089 4.868 -1.324
O11 4.273 6.754 -2.558
O12 7.575 4.152 -0.572
C13 0.576 3.843 -1.007
C14 -1.475 1.780 -0.181
H15 -1.657 -2.784 -3.083
H16 -3.607 -5.874 -3.053
H17 -2.489 -2.457 4.356
H18 -4.384 -0.812 2.043
H19 2.691 -2.476 3.058
H20 5.720 0.488 1.366
H21 0.118 5.222 -1.783
H22 -3.188 2.668 -0.764

Relaxed:
atom x y z
O1 -2.373 -6.301 1.498
C2 -2.778 -4.229 0.631
C3 -3.278 -3.935 -2.173
Br4 -6.505 -2.285 -2.765
C5 -2.697 -1.860 2.248
C6 -0.656 -0.089 1.349
C7 1.868 -0.622 1.901
C8 3.789 0.949 1.055
C9 3.142 3.057 -0.361
N10 5.159 4.737 -1.259
O11 4.540 6.581 -2.504
O12 7.331 4.184 -0.708
C13 0.658 3.637 -0.953
C14 -1.239 2.045 -0.084
H15 -1.857 -2.745 -3.061
H16 -3.363 -5.780 -3.052
H17 -2.345 -2.471 4.179
H18 -4.530 -0.928 2.163
H19 2.329 -2.279 3.008
H20 5.748 0.575 1.473
H21 0.247 5.297 -2.059
H22 -3.191 2.463 -0.527

C=C[C@@H]1CC[C@@H](C=O)C1=O:

Relaxed:
atom x y z
C1 3.124 3.613 3.451
C2 3.397 1.923 1.607
C3 1.328 1.085 -0.124
C4 -1.388 1.809 0.522
C5 -2.997 -0.064 -0.999
C6 -1.554 -2.548 -0.812
C7 -1.776 -4.311 -3.040
O8 -3.142 -3.919 -4.822
C9 1.212 -1.782 -0.408
O10 2.972 -3.223 -0.340
H11 1.335 4.528 3.824
H12 4.701 4.127 4.639
H13 5.216 1.040 1.287
H14 1.748 1.759 -2.044
H15 -1.701 1.534 2.543
H16 -1.820 3.768 0.075
H17 -3.099 0.501 -2.977
H18 -4.923 -0.212 -0.300
H19 -2.076 -3.632 0.873
H20 -0.560 -5.996 -2.954

0.3988 hartree higher:
atom x y z
C1 3.121 4.031 3.630
C2 3.608 1.857 1.730
C3 1.277 0.908 -0.081
C4 -0.919 1.824 0.491
C5 -2.802 -0.049 -1.013
C6 -1.820 -2.629 -0.929
C7 -1.978 -4.206 -2.970
O8 -3.074 -3.779 -4.731
C9 1.282 -1.666 -0.363
O10 2.684 -2.900 -0.168
H11 1.285 4.630 3.796
H12 4.913 3.839 4.651
H13 5.224 1.235 0.853
H14 1.819 1.732 -2.074
H15 -1.647 1.156 2.796
H16 -2.001 4.000 -0.041
H17 -3.058 0.712 -3.418
H18 -4.774 -0.531 -0.107
H19 -2.136 -4.065 0.801
H20 -0.366 -6.119 -3.257

COc1ccc(/C=C\[C@@H](O)OC(C)=O)cc1:

Relaxed:
atom x y z
C1 -5.372 5.329 4.298
O2 -4.119 6.437 2.213
C3 -2.298 5.035 1.073
C4 -1.551 2.639 1.858
C5 0.332 1.364 0.529
C6 1.486 2.427 -1.585
C7 3.454 1.129 -3.053
C8 3.597 -1.334 -3.607
C9 1.671 -3.275 -2.952
O10 1.556 -5.012 -4.907
O11 2.493 -4.502 -0.627
C12 0.858 -6.210 0.287
C13 1.806 -7.382 2.683
O14 -1.118 -6.731 -0.739
C15 0.750 4.872 -2.298
C16 -1.120 6.156 -1.007
H17 -6.778 6.693 4.902
H18 -6.306 3.572 3.756
H19 -4.061 4.960 5.848
H20 -2.392 1.755 3.490
H21 0.946 -0.465 1.199
H22 4.928 2.340 -3.804
H23 5.166 -2.038 -4.713
H24 -0.177 -2.457 -2.558
H25 0.124 -6.080 -4.559
H26 3.442 -8.549 2.247
H27 0.330 -8.538 3.510
H28 2.413 -5.922 3.994
H29 1.648 5.757 -3.907
H30 -1.707 8.029 -1.572

0.0992 hartree higher:
atom x y z
C1 -5.423 5.388 4.255
O2 -4.083 6.331 2.241
C3 -2.181 5.074 0.919
C4 -1.503 2.564 1.767
C5 0.324 1.411 0.572
C6 1.501 2.310 -1.574
C7 3.468 1.252 -2.950
C8 3.737 -1.350 -3.567
C9 1.725 -3.261 -2.929
O10 1.536 -5.099 -4.849
O11 2.568 -4.601 -0.608
C12 0.756 -6.138 0.339
C13 1.876 -7.476 2.730
O14 -1.239 -6.682 -0.717
C15 0.782 4.983 -2.199
C16 -1.142 6.153 -0.926
H17 -6.573 6.720 4.913
H18 -6.408 3.472 3.834
H19 -4.024 4.992 5.971
H20 -2.413 1.807 3.516
H21 1.036 -0.400 1.258
H22 4.845 2.292 -3.862
H23 5.176 -2.024 -4.772
H24 -0.162 -2.551 -2.571
H25 0.150 -6.034 -4.548
H26 3.523 -8.472 2.194
H27 0.235 -8.546 3.595
H28 2.215 -5.939 3.868
H29 1.532 5.634 -3.806
H30 -1.645 7.987 -1.652